Enthalpies of isomers (calculated, isolated molecules, 298.15 K)

C12H16O2 (±3 kJ/mol)

{"isomer": "COC/C=C(/C)c1ccc(OC)cc1", "delta_h_relative_to_the_lowest_isomer_listed_kj_per_mol": 152}
{"isomer": "COC/C(C)=C/c1ccc(OC)cc1", "delta_h_relative_to_the_lowest_isomer_listed_kj_per_mol": 148}
{"isomer": "CC(C)(C)/C=C/C(=O)Cc1ccco1", "delta_h_relative_to_the_lowest_isomer_listed_kj_per_mol": 108}
{"isomer": "COc1ccc(/C=C(\\C)CCO)cc1", "delta_h_relative_to_the_lowest_isomer_listed_kj_per_mol": 104}
{"isomer": "COCC/C(O)=C/Cc1ccccc1", "delta_h_relative_to_the_lowest_isomer_listed_kj_per_mol": 98}
{"isomer": "COC/C=C(\\O)CCc1ccccc1", "delta_h_relative_to_the_lowest_isomer_listed_kj_per_mol": 92}
{"isomer": "CC/C=C(\\O)Cc1ccc(OC)cc1", "delta_h_relative_to_the_lowest_isomer_listed_kj_per_mol": 91}
{"isomer": "COC/C=C(\\O)Cc1ccc(C)cc1", "delta_h_relative_to_the_lowest_isomer_listed_kj_per_mol": 88}
{"isomer": "CCC/C(O)=C/c1ccc(OC)cc1", "delta_h_relative_to_the_lowest_isomer_listed_kj_per_mol": 79}
{"isomer": "CC(C)C/C(O)=C/Oc1ccccc1", "delta_h_relative_to_the_lowest_isomer_listed_kj_per_mol": 75}
{"isomer": "OCCC/C(O)=C/Cc1ccccc1", "delta_h_relative_to_the_lowest_isomer_listed_kj_per_mol": 62}
{"isomer": "CC[C@H](O)CC(=O)Cc1ccccc1", "delta_h_relative_to_the_lowest_isomer_listed_kj_per_mol": 0}

C10H12OS (±0.9 kJ/mol)

{"isomer": "C=C[C@H](C#CC)S/C=C/[C@H]1CO1", "delta_h_relative_to_the_lowest_isomer_listed_kj_per_mol": 5}
{"isomer": "C=C[C@H](C#CC)S/C=C/[C@@H]1CO1", "delta_h_relative_to_the_lowest_isomer_listed_kj_per_mol": 3}
{"isomer": "C=C[C@H](C#CC)S/C=C\\[C@H]1CO1", "delta_h_relative_to_the_lowest_isomer_listed_kj_per_mol": 3}
{"isomer": "C=C[C@H](C#CC)S/C=C\\[C@@H]1CO1", "delta_h_relative_to_the_lowest_isomer_listed_kj_per_mol": 0}